**Computed effects of one substituent (isolated molecules, 298.15 K, ±0.02 eV)**

**Bond dissociation enthalpy**

substituent: molecule, product, bond dissociation enthalpy (eV)
methylthio: CSCSSCC(F)F, [CH2]SC + FC(F)CS[S], 2.316
difluoromethyl: FC(F)CSSCC(F)F, [CH2]C(F)F + FC(F)CS[S], 2.604
ethyl: CCCSSCC(F)F, [CH2]CC + FC(F)CS[S], 2.623
propargyl: C#CCCSSCC(F)F, C#CC[CH2] + FC(F)CS[S], 2.624
allyl: C=CCCSSCC(F)F, [CH2]CC=C + FC(F)CS[S], 2.629

tert-butyl: CC(C)(C)c1cccc(S(=O)(=O)NCF)c1, CC(C)(C)c1[c]ccc(S(=O)(=O)NCF)c1 + [H], 4.844
acetamido: CC(=O)Nc1cccc(S(=O)(=O)NCF)c1, CC(=O)Nc1[c]ccc(S(=O)(=O)NCF)c1 + [H], 4.922
ethynyl: C#Cc1cccc(S(=O)(=O)NCF)c1, C#Cc1[c]ccc(S(=O)(=O)NCF)c1 + [H], 4.960
trifluoromethyl: O=S(=O)(NCF)c1cccc(C(F)(F)F)c1, O=S(=O)(NCF)c1cc[c]c(C(F)(F)F)c1 + [H], 4.970
methoxycarbonyl: COC(=O)c1cccc(S(=O)(=O)NCF)c1, COC(=O)c1[c]ccc(S(=O)(=O)NCF)c1 + [H], 5.000

**Proton affinity**

substituent: molecule, product, proton affinity (eV)
cyano: N#CN1CCOC(Br)C1, N#CN1CC[OH+]C(Br)C1, 7.675
nitro: O=[N+]([O-])N1CCOC(Br)C1, O=[N+]([O-])N1CC[OH+]C(Br)C1, 7.730
trifluoromethyl: FC(F)(F)N1CCOC(Br)C1, FC(F)(F)N1CC[OH+]C(Br)C1, 7.884
H: BrC1CNCCO1, BrC1CNCC[OH+]1, 8.088
methoxy: CON1CCOC(Br)C1, CON1CC[OH+]C(Br)C1, 8.157